# Calculated geometry (gas phase, Å, at the energy minimum)

## C#Cc1c[nH]c2c1CC[C@H](C(N)=O)C[C@]2(C)C(N)=O, C14H17N3O2

Rotational constants (GHz): 0.448, 0.343, 0.224

36
C#Cc1c[nH]c2c1CC[C@H](C(N)=O)C[C@]2(C)C(N)=O C14H17N3O2
C 1.9570 -0.1844 1.5392
C -1.3001 -0.8923 -0.9200
C 0.5597 -0.9101 -2.7425
C -1.0769 -0.2566 1.5659
H 1.9768 0.2497 2.5406
N -3.0770 -0.4485 2.9409
O -3.0267 1.1512 1.3527
H -0.3612 -2.0592 0.6055
H -1.9988 -0.0542 -0.9859
C 1.8689 -0.4796 -2.8138
C 1.9373 2.0190 0.4213
H -1.7096 -1.6838 -1.5485
C 0.0516 -0.5349 -1.4563
C 1.1483 0.7049 0.5845
C -1.2156 -1.3860 0.5232
H -0.6290 -0.6799 2.4683
H 2.5841 -0.5600 -3.6120
H 0.2623 3.2175 0.6015
C -0.7901 -2.2163 -4.5805
H -1.3391 -2.7408 -5.3218
C -0.1557 -1.6127 -3.7475
H 1.5146 -1.1770 1.5940
H 3.0257 0.5977 -1.3951
H -0.8568 1.4858 0.3715
H -2.1029 -1.9740 0.7694
H -2.6645 -1.2760 3.3260
C -0.2643 0.9606 1.1220
C 1.0799 0.1039 -0.7984
C -2.4738 0.2326 1.9283
O 3.1390 1.9976 0.1917
N 1.2589 3.1833 0.5123
H -4.0486 -0.2658 3.1154
H 2.9810 -0.2775 1.1879
H -0.1877 1.6194 1.9910
N 2.1707 0.1205 -1.6331
H 1.7626 4.0261 0.3023

## c1ccc2nc(CN[C@H]3CN[C@H]4Cc5c[nH]nc5[C@H]34)ncc2c1, C17H18N6

Rotational constants (GHz): 0.421, 0.224, 0.187

41
c1ccc2nc(CN[C@H]3CN[C@H]4Cc5c[nH]nc5[C@H]34)ncc2c1 C17H18N6
C -2.0786 1.7520 -1.0200
H 0.9094 -4.7631 -3.0505
C 1.8391 0.5362 2.8506
C 2.2535 0.4208 1.4025
C 3.3020 0.1451 0.5619
H -2.7141 0.7951 0.6395
H -0.3199 2.1449 4.3333
C -0.3141 -1.6093 -2.7930
H -2.5108 1.4224 2.8664
H 1.5261 -0.4284 3.2569
H 0.7170 -2.6738 -4.3631
C 0.3202 -2.7369 -3.3581
C -1.6262 2.0466 2.7294
C -0.8421 -1.6714 -1.4892
N -1.0441 0.6655 -2.9199
H -1.8992 3.0683 2.9953
H -0.1317 -0.2732 -4.4923
H -0.0157 -4.8776 -0.7584
H 3.3028 0.1746 -1.5633
N -0.5061 1.5215 3.5608
H 2.5981 0.9624 3.5044
C -0.7319 -2.8737 -0.7567
C -0.1060 -3.9585 -1.3202
H -1.1407 -2.9066 0.2432
C -0.0479 0.9537 1.3602
N 2.8037 0.2758 -0.7001
C -1.1831 1.9692 1.2404
C -1.4730 0.5110 -1.6307
H -3.0103 1.9518 -1.5560
C -0.4800 -0.3765 -3.4691
C 0.6183 1.4486 2.6442
H -0.5052 -0.0193 1.5790
N -1.4406 -0.5863 -0.9208
H -0.7665 2.9295 0.9250
N 1.4944 0.6217 -0.7420
H 4.3313 -0.1220 0.7243
H 1.0261 2.4480 2.4178
N -2.3366 1.7059 0.4034
C 1.1728 0.7118 0.5372
H -1.4151 2.5884 -1.2436
C 0.4247 -3.8944 -2.6286

## C1CS[C@]23CNC[C@H]2C[C@@H]3C1, C9H15NS

Rotational constants (GHz): 1.740, 0.860, 0.691

26
C1CS[C@]23CNC[C@H]2C[C@@H]3C1 C9H15NS
H -1.5362 -0.7327 -1.0098
H -1.9901 1.5376 -0.0739
H 1.4620 2.8840 -0.1773
H 2.2907 -2.8227 0.6128
C 1.5237 -2.0639 0.7625
C -1.3589 0.9020 0.5462
N 0.0362 2.3632 -1.6153
S 1.9038 -0.7932 -0.4634
C -0.9566 -0.4302 -0.1345
H 1.4767 0.9774 -2.2032
H 0.6294 1.2707 1.4950
C 0.1231 1.3549 0.5357
H -0.6847 -1.1501 1.8705
H 0.0130 -3.0180 -0.4319
H -0.0023 -3.4747 1.2713
H 1.6391 -1.6632 1.7712
C 0.4093 0.2114 -0.4855
C 0.4469 0.9756 -1.8378
H -0.1622 3.5014 0.1515
C 0.1275 -2.6355 0.5847
C -0.9121 -1.5664 0.8836
C 0.3972 2.6448 -0.2224
H -0.1719 0.4988 -2.5970
H -0.9675 2.4345 -1.7133
H -1.8259 0.7963 1.5237
H -1.9103 -2.0018 0.9565

## CCc1cccc(-c2ccco2)c1, C12H12O

Rotational constants (GHz): 1.695, 0.468, 0.379

25
CCc1cccc(-c2ccco2)c1 C12H12O
C 1.3843 0.4196 -0.8646
O -1.3005 -0.1070 2.3043
C -2.3401 -0.2559 3.1663
H 4.5085 -1.0049 -0.4467
H 3.3697 1.0323 -1.3384
H 3.0608 0.8481 0.3783
H -0.8517 0.6288 -3.4108
C -0.8944 0.2037 -0.0479
H 0.8508 0.1425 1.1941
H -3.8735 0.0383 0.2968
C -0.4783 0.5175 -2.4026
H -4.4991 -0.3149 2.9342
C -1.3695 0.3415 -1.3555
C 0.4819 0.2443 0.1823
C 3.4377 -1.0077 -0.6466
H 2.9528 -1.6406 0.0960
H 1.5818 0.6984 -2.9826
H -2.4325 0.3149 -1.5499
C -3.1898 -0.0372 1.1232
C -3.5197 -0.2215 2.5011
C 0.8917 0.5561 -2.1609
H -2.0787 -0.3731 4.2012
C -1.8299 0.0267 1.0543
C 2.8648 0.4076 -0.6003
H 3.2730 -1.4575 -1.6252

## O=C(O)CC#CCCl, C5H5ClO2

Rotational constants (GHz): 6.340, 0.520, 0.501

13
O=C(O)CC#CCCl C5H5ClO2
H -2.0225 0.1206 -0.6696
H -1.1946 -1.3788 -0.9968
Cl 1.5091 -1.4291 3.4301
C -1.0320 -0.3201 -0.7916
C 1.2458 0.1351 2.5967
H -0.7328 0.4576 -3.8533
C -0.4069 0.2977 -2.0221
O -1.1708 0.0371 -3.1031
H 0.7686 0.7934 3.3156
H 2.2274 0.5256 2.3469
O 0.6071 0.9331 -2.0691
C -0.2311 -0.1480 0.4100
C 0.4328 -0.0241 1.4064